**Reaction energies (computed, isolated molecules, 298.15 K, ±0.02 eV)**

reaction: type | ΔH (eV) | Gibbs energy of reaction (eV)
CCC(=O)OCS + ClCl → CC(Cl)C(=O)OCS + Cl: chlorination of a saturated carbon | -1.130 | -1.094
CCC(=O)OCS + O → CCC(=O)O + OCS: hydrolysis of the C(=O)-O bond | 0.136 | 0.063
CCC(=O)OCS + ClCl → O=C(CCCl)OCS + Cl: chlorination of a saturated carbon | -1.186 | -1.147
CCC(=O)OCS + C → CC + CC(=O)OCS: exchange of groups with methane | 0.122 | 0.072